# Bonds broken and formed (calculated, gas phase, 298.15 K, bond dissociation enthalpies in kJ/mol, ±2 kJ/mol)

CC1(C(=O)O)CCOC1 + hydrogen peroxide (OO) -> methanol (CO) + O=C(O)C1(O)CCOC1; broken C-C in CC1(C(=O)O)CCOC1 336.7, O-O in hydrogen peroxide (OO) 209.5; formed C-O in methanol (CO) 384.1, C-O in O=C(O)C1(O)CCOC1 369.7; ΔH 546.2 - 753.8 = -207.6 kJ/mol